## Calculated enthalpies of homolysis (isolated molecules, 298.15 K, machine-learned potential, ±3 kJ/mol)

### CC(=O)Oc1ccc2c(C#N)c[nH]c2c1

bond: radicals formed; enthalpy of homolysis (kJ/mol)
C-C: [CH3] + N#Cc1c[nH]c2cc(O[C]=O)ccc12; 391.5
C-O: C[C]=O + N#Cc1c[nH]c2cc([O])ccc12; 308.7
C-O: CC([O])=O + N#Cc1c[nH]c2c[c]ccc12; 418.6
C-C: CC(=O)Oc1ccc2[c]c[nH]c2c1 + [C]#N; 598.2
C-H: [CH2]C(=O)Oc1ccc2c(C#N)c[nH]c2c1 + [H]; 411.8
C-H: CC(=O)Oc1[c]cc2c(C#N)c[nH]c2c1 + [H]; 482.3
C-H: CC(=O)Oc1c[c]c2c(C#N)c[nH]c2c1 + [H]; 479.9
C-H: CC(=O)Oc1ccc2c(C#N)[c][nH]c2c1 + [H]; 505.3
N-H: CC(=O)Oc1ccc2c(c1)[N]C=C2C#N + [H]; 387.3
C-H: CC(=O)Oc1[c]c2[nH]cc(C#N)c2cc1 + [H]; 476.8

### CC(=O)Oc1ccc2c(C(=O)O)c[nH]c2c1

C-C: [CH3] + O=[C]Oc1ccc2c(C(=O)O)c[nH]c2c1; 391.8
C-O: C[C]=O + [O]c1ccc2c(C(=O)O)c[nH]c2c1; 306.3
C-O: CC([O])=O + O=C(O)c1c[nH]c2c[c]ccc12; 418.5
C-C: CC(=O)Oc1ccc2[c]c[nH]c2c1 + O=[C]O; 489.0
C-O: CC(=O)Oc1ccc2c([C]=O)c[nH]c2c1 + [OH]; 455.9
C-H: [CH2]C(=O)Oc1ccc2c(C(=O)O)c[nH]c2c1 + [H]; 411.8
C-H: CC(=O)Oc1[c]cc2c(C(=O)O)c[nH]c2c1 + [H]; 480.8
C-H: CC(=O)Oc1c[c]c2c(C(=O)O)c[nH]c2c1 + [H]; 481.6
O-H: CC(=O)Oc1ccc2c(C([O])=O)c[nH]c2c1 + [H]; 459.8
C-H: CC(=O)Oc1ccc2c(C(=O)O)[c][nH]c2c1 + [H]; 504.0
N-H: CC(=O)Oc1ccc2c(c1)[N]C=C2C(=O)O + [H]; 394.7
C-H: CC(=O)Oc1[c]c2[nH]cc(C(=O)O)c2cc1 + [H]; 476.6

### CC(=O)Oc1ccc2c(C(C)(C)C)c[nH]c2c1

C-C: [CH3] + CC(C)(C)c1c[nH]c2cc(O[C]=O)ccc12; 389.5
C-O: C[C]=O + CC(C)(C)c1c[nH]c2cc([O])ccc12; 298.9
C-O: CC([O])=O + CC(C)(C)c1c[nH]c2c[c]ccc12; 418.5
C-C: CC(=O)Oc1ccc2[c]c[nH]c2c1 + C[C](C)C; 446.4
C-C: C[C](C)c1c[nH]c2cc(OC(C)=O)ccc12 + [CH3]; 322.3
C-H: [CH2]C(=O)Oc1ccc2c(C(C)(C)C)c[nH]c2c1 + [H]; 411.7
C-H: CC(=O)Oc1[c]cc2c(C(C)(C)C)c[nH]c2c1 + [H]; 480.5
C-H: CC(=O)Oc1c[c]c2c(C(C)(C)C)c[nH]c2c1 + [H]; 469.1
C-H: [CH2]C(C)(C)c1c[nH]c2cc(OC(C)=O)ccc12 + [H]; 426.9
C-H: CC(=O)Oc1ccc2c(C(C)(C)C)[c][nH]c2c1 + [H]; 496.7
N-H: CC(=O)Oc1ccc2c(c1)[N]C=C2C(C)(C)C + [H]; 377.1
C-H: CC(=O)Oc1[c]c2[nH]cc(C(C)(C)C)c2cc1 + [H]; 475.8

### CC(=O)Oc1ccc2c(C(C)C)c[nH]c2c1

C-C: [CH3] + CC(C)c1c[nH]c2cc(O[C]=O)ccc12; 389.5
C-O: C[C]=O + CC(C)c1c[nH]c2cc([O])ccc12; 296.1
C-O: CC([O])=O + CC(C)c1c[nH]c2c[c]ccc12; 415.9
C-C: CC(=O)Oc1ccc2[c]c[nH]c2c1 + C[CH]C; 451.2
C-C: C[CH]c1c[nH]c2cc(OC(C)=O)ccc12 + [CH3]; 317.3
C-H: [CH2]C(=O)Oc1ccc2c(C(C)C)c[nH]c2c1 + [H]; 411.7
C-H: CC(=O)Oc1[c]cc2c(C(C)C)c[nH]c2c1 + [H]; 479.2
C-H: CC(=O)Oc1c[c]c2c(C(C)C)c[nH]c2c1 + [H]; 470.3
C-H: C[C](C)c1c[nH]c2cc(OC(C)=O)ccc12 + [H]; 362.7
C-H: [CH2]C(C)c1c[nH]c2cc(OC(C)=O)ccc12 + [H]; 424.2
C-H: CC(=O)Oc1ccc2c(C(C)C)[c][nH]c2c1 + [H]; 498.7
N-H: CC(=O)Oc1ccc2c(c1)[N]C=C2C(C)C + [H]; 375.5
C-H: CC(=O)Oc1[c]c2[nH]cc(C(C)C)c2cc1 + [H]; 475.8